**Conformers (computed, gas phase, atoms numbered as in the SMILES, hydrogens last, ±0.004 eV)**

**C=C[C@@H](O/C=C/[SiH3])C(=C)C**

| conformer | shape | ΔE (eV) |
| --- | --- | --- |
| 1 | C1-C2-C3-O4 -4°; C2-C3-O4-C5 -167°; C3-O4-C5-C6 -1°; C2-C3-C8-C9 97° | 0.000 |
| 2 | C1-C2-C3-O4 -143°; C2-C3-O4-C5 -164°; C3-O4-C5-C6 -1°; C2-C3-C8-C9 99° | 0.018 |
| 3 | C1-C2-C3-O4 -3°; C2-C3-O4-C5 -171°; C3-O4-C5-C6 -176°; C2-C3-C8-C9 111° | 0.035 |
| 4 | C1-C2-C3-O4 -7°; C2-C3-O4-C5 -81°; C3-O4-C5-C6 6°; C2-C3-C8-C9 -10° | 0.058 |
| 5 | C1-C2-C3-O4 -149°; C2-C3-O4-C5 -78°; C3-O4-C5-C6 2°; C2-C3-C8-C9 108° | 0.062 |

**C=C[C@@H](O/C=C\[SiH3])C(=C)C**

| conformer | shape | ΔE (eV) |
| --- | --- | --- |
| 1 | C1-C2-C3-O4 -3°; C2-C3-O4-C5 -173°; C3-O4-C5-C6 -165°; C2-C3-C8-C9 109° | 0.000 |
| 2 | C1-C2-C3-O4 128°; C2-C3-O4-C5 -165°; C3-O4-C5-C6 -169°; C2-C3-C8-C9 -105° | 0.040 |
| 3 | C1-C2-C3-O4 123°; C2-C3-O4-C5 -72°; C3-O4-C5-C6 168°; C2-C3-C8-C9 13° | 0.058 |
| 4 | C1-C2-C3-O4 123°; C2-C3-O4-C5 -72°; C3-O4-C5-C6 -174°; C2-C3-C8-C9 13° | 0.059 |
| 5 | C1-C2-C3-O4 1°; C2-C3-O4-C5 76°; C3-O4-C5-C6 172°; C2-C3-C8-C9 -6° | 0.076 |